Computed effects of one substituent (isolated molecules, 298.15 K, ±2 kJ/mol)

**Bond dissociation enthalpy**

substituent: molecule; product; bond dissociation enthalpy (kJ/mol)
2-hydroxyethyl: OCCC(O)(O)Cc1ccc(Cl)cc1; OCC[C](O)Cc1ccc(Cl)cc1 + [OH]; 419
ethynyl: C#CC(O)(O)Cc1ccc(Cl)cc1; C#C[C](O)Cc1ccc(Cl)cc1 + [OH]; 364
carbamoyl: NC(=O)C(O)(O)Cc1ccc(Cl)cc1; NC(=O)[C](O)Cc1ccc(Cl)cc1 + [OH]; 372
H: OC(O)Cc1ccc(Cl)cc1; [OH] + O[CH]Cc1ccc(Cl)cc1; 420
methylsulfonyl: CS(=O)(=O)C(O)(O)Cc1ccc(Cl)cc1; CS(=O)(=O)[C](O)Cc1ccc(Cl)cc1 + [OH]; 400
cyanomethyl: N#CCC(O)(O)Cc1ccc(Cl)cc1; N#CC[C](O)Cc1ccc(Cl)cc1 + [OH]; 421

**Exchange of bromine for amino with N**

substituent: molecule; product; reaction enthalpy (kJ/mol)
propargyl: C#CCCC(Br)CC#C; C#CCCC(N)CC#C + Br; 18
4-(trifluoromethyl)phenyl: C#CCCC(Br)c1ccc(C(F)(F)F)cc1; C#CCCC(N)c1ccc(C(F)(F)F)cc1 + Br; 18
fluoromethyl: C#CCCC(Br)CF; C#CCCC(N)CF + Br; 21
phenyl: C#CCCC(Br)c1ccccc1; C#CCCC(N)c1ccccc1 + Br; 18
methyl: C#CCCC(C)Br; C#CCCC(C)N + Br; 24
difluoromethyl: C#CCCC(Br)C(F)F; C#CCCC(N)C(F)F + Br; 7
H: C#CCCCBr; C#CCCCN + Br; 25
methylthio: C#CCCC(Br)SC; C#CCCC(N)SC + Br; 15
2-furyl: C#CCCC(Br)c1ccco1; C#CCCC(N)c1ccco1 + Br; 17